Tautomeric equilibria, calculated (gas phase, 298.15 K, ±0.4 kcal/mol)

| tautomer A | tautomer B | ΔH (A to B) (kcal/mol) | ΔG (A to B) (kcal/mol) | B at equilibrium (%) |
| --- | --- | --- | --- | --- |
| CSC1CC(C)OC1=O | CSC1=C(O)OC(C)C1 | 23.3 | 22.5 | <1 |